Computed positions (Å), relaxed molecules. Atoms in the order of the SMILES, hydrogens last

## FC[C@@H]1N[C@@H]1C1CCC1

21
FC[C@@H]1N[C@@H]1C1CCC1
F -2.517 0.926 1.344
C -1.350 0.792 2.087
C -0.759 -0.561 1.852
N 0.703 -0.627 2.014
C 0.107 -0.846 0.684
C 0.414 0.150 -0.384
C -0.524 0.216 -1.611
C 0.723 0.457 -2.490
C 1.579 -0.149 -1.356
H -0.658 1.574 1.785
H -1.611 0.929 3.136
H -1.344 -1.388 2.234
H 0.963 -1.509 2.437
H 0.075 -1.874 0.336
H 0.544 1.140 0.050
H -0.962 -0.763 -1.810
H -1.314 0.963 -1.603
H 0.759 -0.022 -3.466
H 0.922 1.520 -2.608
H 2.548 0.295 -1.142
H 1.700 -1.224 -1.489

Bonds of each atom but hydrogen, with their lengths:
F1: C2 1.390
C2: F1 1.390, C3 1.495, H10 1.087, H11 1.090
C3: C2 1.495, N4 1.472, C5 1.482, H12 1.083
N4: C3 1.472, C5 1.474, H13 1.012
C5: C3 1.482, N4 1.474, C6 1.492, H14 1.086
C6: C5 1.492, C7 1.546, C9 1.546, H15 1.089
C7: C6 1.546, C8 1.545, H16 1.091, H17 1.087
C8: C7 1.545, C9 1.545, H18 1.088, H19 1.088
C9: C6 1.546, C8 1.545, H20 1.087, H21 1.090

## N#C/C=C/C=C\OC(F)(F)F

15
N#C/C=C/C=C\OC(F)(F)F
N -3.438 -2.893 -1.427
C -2.974 -1.861 -1.176
C -2.424 -0.581 -0.873
C -1.163 -0.435 -0.431
C -0.595 0.857 -0.122
C 0.652 1.038 0.318
O 1.480 -0.048 0.503
C 2.728 0.235 0.943
F 3.377 -0.901 1.067
F 3.387 1.022 0.094
F 2.710 0.857 2.121
H -3.073 0.272 -1.017
H -0.539 -1.309 -0.298
H -1.204 1.741 -0.249
H 1.074 2.005 0.547

Bonds of each atom but hydrogen, with their lengths:
N1: C2 1.159
C2: N1 1.159, C3 1.426
C3: C2 1.426, C4 1.344, H12 1.081
C4: C3 1.344, C5 1.445, H13 1.082
C5: C4 1.445, C6 1.335, H14 1.081
C6: C5 1.335, O7 1.378, H15 1.080
O7: C6 1.378, C8 1.353
C8: O7 1.353, F9 1.314, F10 1.332, F11 1.332
F9: C8 1.314
F10: C8 1.332
F11: C8 1.332

## CC(=O)C[C@@H](C=O)CBr

18
CC(=O)C[C@@H](C=O)CBr
C -0.936 1.165 2.362
C -0.946 0.754 0.914
O -1.965 0.741 0.255
C 0.392 0.370 0.326
C 0.300 -0.135 -1.100
C 1.654 -0.168 -1.773
O 2.632 0.404 -1.363
C -0.400 -1.473 -1.253
Br 0.570 -2.901 -0.346
H -0.561 0.344 2.975
H -0.257 2.006 2.503
H -1.937 1.439 2.679
H 1.048 1.242 0.365
H 0.863 -0.377 0.968
H -0.306 0.572 -1.682
H 1.694 -0.752 -2.713
H -0.454 -1.778 -2.294
H -1.395 -1.452 -0.823

Bonds of each atom but hydrogen, with their lengths:
C1: C2 1.505, H10 1.091, H11 1.090, H12 1.085
C2: C1 1.505, O3 1.214, C4 1.511
O3: C2 1.214
C4: C2 1.511, C5 1.516, H13 1.092, H14 1.092
C5: C4 1.516, C6 1.512, C8 1.518, H15 1.098
C6: C5 1.512, O7 1.205, H16 1.107
O7: C6 1.205
C8: C5 1.518, Br9 1.950, H17 1.086, H18 1.084
Br9: C8 1.950

## C=C(C)/C=N\OC(=O)Cc1ccncc1

27
C=C(C)/C=N\OC(=O)Cc1ccncc1
C 3.702 0.799 -1.691
C 2.680 1.101 -0.875
C 2.913 1.687 0.488
C 1.345 0.809 -1.407
N 0.163 0.947 -0.933
O 0.175 1.519 0.359
C -1.048 1.514 0.972
O -1.115 2.011 2.059
C -2.201 0.843 0.266
C -2.083 -0.660 0.363
C -2.061 -1.466 -0.768
C -1.962 -2.844 -0.613
N -1.879 -3.455 0.571
C -1.898 -2.670 1.652
C -1.998 -1.286 1.604
H 3.534 0.373 -2.670
H 4.725 0.969 -1.388
H 2.437 2.660 0.587
H 3.982 1.794 0.655
H 2.495 1.052 1.266
H 1.318 0.380 -2.402
H -3.094 1.179 0.787
H -2.244 1.147 -0.774
H -2.107 -1.030 -1.756
H -1.946 -3.488 -1.482
H -1.831 -3.177 2.606
H -2.004 -0.707 2.517

Bonds of each atom but hydrogen, with their lengths:
C1: C2 1.342, H16 1.081, H17 1.080
C2: C1 1.342, C3 1.502, C4 1.466
C3: C2 1.502, H18 1.088, H19 1.087, H20 1.088
C4: C2 1.466, N5 1.281, H21 1.084
N5: C4 1.281, O6 1.413
O6: N5 1.413, C7 1.368
C7: O6 1.368, O8 1.197, C9 1.509
O8: C7 1.197
C9: C7 1.509, C10 1.511, H22 1.087, H23 1.084
C10: C9 1.511, C11 1.389, C15 1.393
C11: C10 1.389, C12 1.390, H24 1.081
C12: C11 1.390, N13 1.335, H25 1.082
N13: C12 1.335, C14 1.336
C14: N13 1.336, C15 1.388, H26 1.082
C15: C10 1.393, C14 1.388, H27 1.081

## N#C[C@@H]1C[C@H]1c1ccc(F)cc1

20
N#C[C@@H]1C[C@H]1c1ccc(F)cc1
N 3.716 1.714 -2.110
C 2.678 1.615 -1.608
C 1.400 1.482 -0.962
C 1.270 1.903 0.485
C 1.246 0.450 0.135
C -0.023 -0.327 0.218
C -0.453 -1.103 -0.859
C -1.618 -1.854 -0.777
C -2.345 -1.819 0.399
F -3.473 -2.540 0.487
C -1.950 -1.064 1.488
C -0.783 -0.318 1.387
H 0.546 1.645 -1.602
H 0.335 2.369 0.757
H 2.152 2.302 0.961
H 2.151 -0.099 0.362
H 0.129 -1.118 -1.771
H -1.967 -2.456 -1.604
H -2.550 -1.063 2.386
H -0.457 0.281 2.227

Bonds of each atom but hydrogen, with their lengths:
N1: C2 1.157
C2: N1 1.157, C3 1.438
C3: C2 1.438, C4 1.513, C5 1.514, H13 1.080
C4: C3 1.513, C5 1.495, H14 1.080, H15 1.079
C5: C3 1.514, C4 1.495, C6 1.490, H16 1.083
C6: C5 1.490, C7 1.395, C12 1.394
C7: C6 1.395, C8 1.389, H17 1.082
C8: C7 1.389, C9 1.383, H18 1.081
C9: C8 1.383, F10 1.342, C11 1.383
F10: C9 1.342
C11: C9 1.383, C12 1.389, H19 1.080
C12: C6 1.394, C11 1.389, H20 1.082

## Nc1ccc(CC(=O)/C=C(\O)[C@@H]2CO2)cc1

29
Nc1ccc(CC(=O)/C=C(\O)[C@@H]2CO2)cc1
N -1.159 -3.197 -2.888
C -0.989 -2.624 -1.625
C 0.235 -2.713 -0.962
C 0.418 -2.088 0.264
C -0.606 -1.361 0.865
C -0.405 -0.642 2.174
C -0.343 0.855 1.966
O -1.191 1.591 2.489
C 0.715 1.379 1.133
C 0.801 2.713 0.905
O -0.038 3.605 1.414
C 1.833 3.326 0.038
C 1.892 2.980 -1.387
O 2.839 2.456 -0.458
C -1.828 -1.275 0.196
C -2.021 -1.896 -1.029
H -0.552 -3.978 -3.071
H -2.114 -3.421 -3.114
H 1.047 -3.271 -1.410
H 1.376 -2.172 0.762
H 0.532 -0.966 2.630
H -1.218 -0.842 2.870
H 1.442 0.722 0.684
H -0.687 3.079 1.952
H 2.170 4.306 0.353
H 2.286 3.702 -2.089
H 1.183 2.257 -1.769
H -2.640 -0.713 0.640
H -2.976 -1.814 -1.532

Bonds of each atom but hydrogen, with their lengths:
N1: C2 1.397, H17 1.006, H18 1.007
C2: N1 1.397, C3 1.395, C16 1.397
C3: C2 1.395, C4 1.388, H19 1.082
C4: C3 1.388, C5 1.392, H20 1.083
C5: C4 1.392, C6 1.507, C15 1.396
C6: C5 1.507, C7 1.513, H21 1.091, H22 1.089
C7: C6 1.513, O8 1.239, C9 1.445
O8: C7 1.239
C9: C7 1.445, C10 1.356, H23 1.078
C10: C9 1.356, O11 1.326, C12 1.481
O11: C10 1.326, H24 0.994
C12: C10 1.481, C13 1.468, O14 1.419, H25 1.083
C13: C12 1.468, O14 1.426, H26 1.081, H27 1.082
O14: C12 1.419, C13 1.426
C15: C5 1.396, C16 1.387, H28 1.083
C16: C2 1.397, C15 1.387, H29 1.082

## O=C(O)[C@@H](NOC(F)(F)F)c1ccc(Cl)cc1

24
O=C(O)[C@@H](NOC(F)(F)F)c1ccc(Cl)cc1
O -0.307 -2.641 -0.826
C 0.460 -2.025 -0.134
O 1.218 -2.576 0.823
C 0.652 -0.520 -0.214
N 0.474 -0.030 -1.576
O 1.436 -0.737 -2.392
C 2.268 0.173 -2.956
F 2.922 0.894 -2.048
F 3.147 -0.511 -3.666
F 1.636 1.019 -3.758
C -0.354 0.185 0.667
C 0.054 1.249 1.466
C -0.860 1.935 2.253
C -2.195 1.552 2.227
Cl -3.343 2.403 3.200
C -2.624 0.497 1.433
C -1.697 -0.185 0.656
H 1.009 -3.520 0.839
H 1.661 -0.268 0.103
H -0.408 -0.396 -1.928
H 1.094 1.546 1.474
H -0.547 2.758 2.879
H -3.666 0.215 1.430
H -2.026 -1.017 0.046

Bonds of each atom but hydrogen, with their lengths:
O1: C2 1.203
C2: O1 1.203, O3 1.339, C4 1.519
O3: C2 1.339, H18 0.967
C4: C2 1.519, N5 1.458, C11 1.512, H19 1.087
N5: C4 1.458, O6 1.446, H20 1.018
O6: N5 1.446, C7 1.356
C7: O6 1.356, F8 1.331, F9 1.321, F10 1.326
F8: C7 1.331
F9: C7 1.321
F10: C7 1.326
C11: C4 1.512, C12 1.392, C17 1.393
C12: C11 1.392, C13 1.388, H21 1.082
C13: C12 1.388, C14 1.389, H22 1.080
C14: C13 1.389, Cl15 1.729, C16 1.388
Cl15: C14 1.729
C16: C14 1.388, C17 1.389, H23 1.079
C17: C11 1.393, C16 1.389, H24 1.083

## C=CC1=C[C@@H](COC)C1

21
C=CC1=C[C@@H](COC)C1
C -2.338 -1.422 -2.630
C -1.018 -1.540 -2.443
C -0.366 -1.164 -1.209
C 0.908 -1.198 -0.769
C 0.567 -0.630 0.594
C 1.167 0.716 0.907
O 0.606 1.192 2.112
C 1.087 2.474 2.435
C -0.910 -0.596 0.086
H -2.975 -1.031 -1.847
H -2.807 -1.709 -3.559
H -0.391 -1.931 -3.235
H 1.840 -1.516 -1.216
H 0.726 -1.308 1.433
H 2.258 0.640 1.006
H 0.954 1.416 0.087
H 0.625 2.769 3.374
H 0.824 3.202 1.661
H 2.174 2.472 2.555
H -1.333 0.408 0.026
H -1.598 -1.243 0.630

Bonds of each atom but hydrogen, with their lengths:
C1: C2 1.338, H10 1.082, H11 1.080
C2: C1 1.338, C3 1.445, H12 1.083
C3: C2 1.445, C4 1.348, C9 1.515
C4: C3 1.348, C5 1.515, H13 1.081
C5: C4 1.515, C6 1.507, C9 1.562, H14 1.090
C6: C5 1.507, O7 1.412, H15 1.098, H16 1.099
O7: C6 1.412, C8 1.407
C8: O7 1.407, H17 1.087, H18 1.095, H19 1.094
C9: C3 1.515, C5 1.562, H20 1.091, H21 1.090